Enthalpies of isomers (computed, isolated molecules, 298.15 K)

C6H10F2S2 (±0.02 eV):

isomer,relative enthalpy (eV)
CS[C@@H]1CSC[C@H]1C(F)F,0.000
C=CCCSSCC(F)F,0.561
FC(F)CSSCC1CC1,0.798

C6H15NO3SSi (±0.01 eV):

isomer,relative enthalpy (eV)
C[S@@](=O)[C@H](N[Si](C)(C)C)C(=O)O,0.000
C[S@@](=O)[C@@H](N[Si](C)(C)C)C(=O)O,0.103